**Conformers of O=C(NC1CCCC1)c1ccnnn1, computed (isolated molecules, atoms numbered as in the SMILES, hydrogens last, machine-learned potential, ±0.4 kJ/mol)**

conformer: shape | relative energy (kJ/mol)
1: O1-C2-N3-C4 -1°; C2-N3-C4-C5 171°; O1-C2-C9-C10 -1° | 0.0
2: O1-C2-N3-C4 -1°; C2-N3-C4-C5 163°; O1-C2-C9-C10 0° | 0.3
3: O1-C2-N3-C4 1°; C2-N3-C4-C5 -56°; O1-C2-C9-C10 -1° | 2.4
4: O1-C2-N3-C4 3°; C2-N3-C4-C5 81°; O1-C2-C9-C10 2° | 3.0